Calculated bond lengths and angles (isolated molecules, atoms numbered as in the SMILES, hydrogens last):

CC(C)[C@@H]1C[C@H](C(F)(F)F)CC[C@@H]1C(F)(F)F:

| bond | length (Å) |
| --- | --- |
| C1-C2 | 1.528 |
| C2-C3 | 1.527 |
| C2-C4 | 1.540 |
| C4-C5 | 1.533 |
| C5-C6 | 1.528 |
| C6-C7 | 1.509 |
| C7-F8 | 1.341 |
| C7-F9 | 1.339 |
| C7-F10 | 1.341 |
| C6-C11 | 1.524 |
| C11-C12 | 1.523 |
| C12-C13 | 1.534 |
| C13-C14 | 1.520 |
| C14-F15 | 1.341 |
| C14-F16 | 1.342 |
| C14-F17 | 1.341 |
| C13-C4 | 1.545 |

| angle | value (degrees) |
| --- | --- |
| C1-C2-C3 | 108.6 |
| C1-C2-C4 | 111.2 |
| C3-C2-C4 | 111.3 |
| C2-C4-C5 | 112.8 |
| C2-C4-C13 | 115.2 |
| C5-C4-C13 | 111.8 |
| C4-C5-C6 | 111.7 |
| C5-C6-C7 | 110.8 |
| C5-C6-C11 | 112.1 |
| C7-C6-C11 | 111.0 |
| C6-C7-F8 | 111.8 |
| C6-C7-F9 | 112.3 |
| C6-C7-F10 | 111.6 |
| F8-C7-F9 | 107.0 |

CC(C)[C@@H]1C[C@H](C(F)(F)F)CC[C@H]1C(F)(F)F:

| bond | length (Å) |
| --- | --- |
| C1-C2 | 1.526 |
| C2-C3 | 1.527 |
| C2-C4 | 1.542 |
| C4-C5 | 1.531 |
| C5-C6 | 1.525 |
| C6-C7 | 1.509 |
| C7-F8 | 1.340 |
| C7-F9 | 1.341 |
| C7-F10 | 1.340 |
| C6-C11 | 1.523 |
| C11-C12 | 1.521 |
| C12-C13 | 1.533 |
| C13-C14 | 1.517 |
| C14-F15 | 1.341 |
| C14-F16 | 1.341 |
| C14-F17 | 1.341 |
| C13-C4 | 1.542 |

| angle | value (degrees) |
| --- | --- |
| C1-C2-C3 | 110.1 |
| C1-C2-C4 | 113.6 |
| C3-C2-C4 | 111.2 |
| C2-C4-C5 | 111.9 |
| C2-C4-C13 | 115.4 |
| C5-C4-C13 | 108.7 |
| C4-C5-C6 | 111.7 |
| C5-C6-C7 | 111.0 |
| C5-C6-C11 | 110.6 |
| C7-C6-C11 | 111.2 |
| C6-C7-F8 | 111.8 |
| C6-C7-F9 | 112.3 |
| C6-C7-F10 | 111.7 |
| F8-C7-F9 | 107.0 |

CC(C)[C@@H]1C[C@H](S(C)(=O)=O)CC[C@@H]1[N+](=O)[O-]:

| bond | length (Å) |
| --- | --- |
| C1-C2 | 1.527 |
| C2-C3 | 1.526 |
| C2-C4 | 1.538 |
| C4-C5 | 1.532 |
| C5-C6 | 1.524 |
| C6-S7 | 1.786 |
| S7-C8 | 1.768 |
| S7=O9 | 1.435 |
| S7=O10 | 1.435 |
| C6-C11 | 1.522 |
| C11-C12 | 1.523 |
| C12-C13 | 1.527 |
| C13-N14 | 1.506 |
| N14=O15 | 1.221 |
| N14-O16 | 1.225 |
| C13-C4 | 1.534 |

| angle | value (degrees) |
| --- | --- |
| C1-C2-C3 | 109.3 |
| C1-C2-C4 | 111.8 |
| C3-C2-C4 | 111.3 |
| C2-C4-C5 | 112.5 |
| C2-C4-C13 | 112.6 |
| C5-C4-C13 | 112.7 |
| C4-C5-C6 | 111.5 |
| C5-C6-S7 | 111.9 |
| C5-C6-C11 | 113.0 |
| S7-C6-C11 | 112.2 |
| C6-S7-C8 | 105.6 |
| C6-S7-O9 | 107.4 |
| C6-S7-O10 | 107.6 |
| C8-S7-O9 | 107.7 |

CC(C)[C@@H]1C[C@H](S(C)(=O)=O)CC[C@H]1[N+](=O)[O-]:

| bond | length (Å) |
| --- | --- |
| C1-C2 | 1.525 |
| C2-C3 | 1.526 |
| C2-C4 | 1.538 |
| C4-C5 | 1.530 |
| C5-C6 | 1.529 |
| C6-S7 | 1.789 |
| S7-C8 | 1.768 |
| S7=O9 | 1.435 |
| S7=O10 | 1.436 |
| C6-C11 | 1.524 |
| C11-C12 | 1.525 |
| C12-C13 | 1.521 |
| C13-N14 | 1.501 |
| N14=O15 | 1.222 |
| N14-O16 | 1.222 |
| C13-C4 | 1.527 |

| angle | value (degrees) |
| --- | --- |
| C1-C2-C3 | 110.5 |
| C1-C2-C4 | 111.0 |
| C3-C2-C4 | 113.7 |
| C2-C4-C5 | 113.4 |
| C2-C4-C13 | 113.1 |
| C5-C4-C13 | 107.9 |
| C4-C5-C6 | 110.8 |
| C5-C6-S7 | 107.3 |
| C5-C6-C11 | 111.3 |
| S7-C6-C11 | 112.1 |
| C6-S7-C8 | 104.7 |
| C6-S7-O9 | 107.5 |
| C6-S7-O10 | 108.1 |
| C8-S7-O9 | 107.5 |

CC(C)[C@@H]1CC[C@@H](CN)[C@@H](Cl)C1:

| bond | length (Å) |
| --- | --- |
| C1-C2 | 1.526 |
| C2-C3 | 1.525 |
| C2-C4 | 1.537 |
| C4-C5 | 1.528 |
| C5-C6 | 1.526 |
| C6-C7 | 1.524 |
| C7-C8 | 1.523 |
| C8-N9 | 1.463 |
| C7-C10 | 1.524 |
| C10-Cl11 | 1.814 |
| C10-C12 | 1.520 |
| C12-C4 | 1.527 |

| angle | value (degrees) |
| --- | --- |
| C1-C2-C3 | 110.0 |
| C1-C2-C4 | 113.8 |
| C3-C2-C4 | 111.5 |
| C2-C4-C5 | 114.5 |
| C2-C4-C12 | 111.7 |
| C5-C4-C12 | 109.3 |
| C4-C5-C6 | 110.8 |
| C5-C6-C7 | 111.9 |
| C6-C7-C8 | 111.4 |
| C6-C7-C10 | 111.4 |
| C8-C7-C10 | 113.3 |
| C7-C8-N9 | 111.4 |
| C7-C10-Cl11 | 110.8 |
| C7-C10-C12 | 112.0 |

CC(C)[C@@H]1CC[C@@H](CN)[C@H](Cl)C1:

| bond | length (Å) |
| --- | --- |
| C1-C2 | 1.526 |
| C2-C3 | 1.525 |
| C2-C4 | 1.537 |
| C4-C5 | 1.527 |
| C5-C6 | 1.525 |
| C6-C7 | 1.530 |
| C7-C8 | 1.527 |
| C8-N9 | 1.465 |
| C7-C10 | 1.521 |
| C10-Cl11 | 1.807 |
| C10-C12 | 1.516 |
| C12-C4 | 1.530 |

| angle | value (degrees) |
| --- | --- |
| C1-C2-C3 | 110.1 |
| C1-C2-C4 | 113.7 |
| C3-C2-C4 | 111.5 |
| C2-C4-C5 | 114.5 |
| C2-C4-C12 | 111.8 |
| C5-C4-C12 | 109.4 |
| C4-C5-C6 | 111.1 |
| C5-C6-C7 | 112.3 |
| C6-C7-C8 | 111.6 |
| C6-C7-C10 | 108.2 |
| C8-C7-C10 | 112.9 |
| C7-C8-N9 | 111.3 |
| C7-C10-Cl11 | 110.7 |
| C7-C10-C12 | 112.2 |